Proton affinities (calculated, isolated molecules, 298.15 K, from a machine-learned potential, ±0.02 eV):

O=CCC(=O)OC(F)(F)F

ion formed: atom; proton affinity (eV)
O=CCC(=[OH+])OC(F)(F)F: O; 8.171
O=C(CC=[OH+])OC(F)(F)F: O; 8.153

COc1cccc(NN)c1

COc1cccc([NH2+]N)c1: N; 9.318
COc1cccc(N[NH3+])c1: N; 9.147
C[OH+]c1cccc(NN)c1: O; 8.392

C=Cc1nc(Cc2ccccc2)cs1

C=Cc1[nH+]c(Cc2ccccc2)cs1: N; 9.849

C=Cc1nc2ccc(SC)cc2[nH]1

C=Cc1[nH]c2cc(SC)ccc2[nH+]1: N; 10.059
C=Cc1nc2ccc([SH+]C)cc2[nH]1: S; 8.959

CS(=O)(=O)C(S)c1ccccc1

CS(=O)(=[OH+])C(S)c1ccccc1: O; 8.599
CS(=O)(=O)C([SH2+])c1ccccc1: S; 8.210